# Enthalpies of homolysis (computed, gas phase, 298.15 K, machine-learned potential, ±0.5 kcal/mol)

## C=Cc1cocc1NC(C)=O

bond	radicals formed	enthalpy of homolysis (kcal/mol)
C-C	[CH]=C + CC(=O)Nc1[c]coc1	123.3
C-H	C=Cc1co[c]c1NC(C)=O + [H]	121.5
C-H	C=Cc1[c]occ1NC(C)=O + [H]	119.7
C-N	C=Cc1[c]coc1 + CC([NH])=O	114.9
C-H	[CH]=Cc1cocc1NC(C)=O + [H]	108.8
C-H	C=[C]c1cocc1NC(C)=O + [H]	102.7
C-H	[CH2]C(=O)Nc1cocc1C=C + [H]	97.7
N-H	C=Cc1cocc1[N]C(C)=O + [H]	92.9
C-C	C=Cc1cocc1N[C]=O + [CH3]	89.5
C-N	C=Cc1cocc1[NH] + C[C]=O	81.3

## C=Cc1cocc1OC

bond	radicals formed	enthalpy of homolysis (kcal/mol)
C-C	[CH]=C + COc1[c]coc1	124.9
C-H	C=Cc1co[c]c1OC + [H]	120.5
C-H	C=Cc1[c]occ1OC + [H]	119.4
C-H	[CH]=Cc1cocc1OC + [H]	112.4
C-H	C=[C]c1cocc1OC + [H]	105.8
C-O	C=Cc1[c]coc1 + C[O]	105.0
C-H	[CH2]Oc1cocc1C=C + [H]	98.5
C-O	C=Cc1cocc1[O] + [CH3]	59.1

## C=Cc1cocc1S

bond	radicals formed	enthalpy of homolysis (kcal/mol)
C-C	[CH]=C + Sc1[c]coc1	123.8
C-H	C=Cc1co[c]c1S + [H]	120.8
C-H	C=Cc1[c]occ1S + [H]	119.5
C-H	[CH]=Cc1cocc1S + [H]	111.7
C-H	C=[C]c1cocc1S + [H]	104.2
C-S	C=Cc1[c]coc1 + [SH]	93.1
S-H	C=Cc1cocc1[S] + [H]	77.6

## C=Cc1cocc1SC

bond	radicals formed	enthalpy of homolysis (kcal/mol)
C-C	[CH]=C + CSc1[c]coc1	124.3
C-H	C=Cc1co[c]c1SC + [H]	120.6
C-H	C=Cc1[c]occ1SC + [H]	119.3
C-H	[CH]=Cc1cocc1SC + [H]	111.1
C-H	C=[C]c1cocc1SC + [H]	104.6
C-H	[CH2]Sc1cocc1C=C + [H]	95.1
C-S	C=Cc1[c]coc1 + C[S]	92.5
C-S	C=Cc1cocc1[S] + [CH3]	65.1

## CC(=O)Nc1cocc1-c1ccccc1

bond	radicals formed	enthalpy of homolysis (kcal/mol)
C-C	CC(=O)Nc1[c]coc1 + [c]1ccccc1	126.0
C-H	CC(=O)Nc1[c]occ1-c1ccccc1 + [H]	121.6
C-H	CC(=O)Nc1co[c]c1-c1ccccc1 + [H]	119.9
C-N	CC([NH])=O + [c]1cocc1-c1ccccc1	116.2
C-H	CC(=O)Nc1cocc1-c1cc[c]cc1 + [H]	113.0
C-H	CC(=O)Nc1cocc1-c1c[c]ccc1 + [H]	112.6
C-H	CC(=O)Nc1cocc1-c1[c]cccc1 + [H]	111.6
C-H	[CH2]C(=O)Nc1cocc1-c1ccccc1 + [H]	97.7
N-H	CC(=O)[N]c1cocc1-c1ccccc1 + [H]	94.4
C-C	[CH3] + O=[C]Nc1cocc1-c1ccccc1	89.5
C-N	C[C]=O + [NH]c1cocc1-c1ccccc1	82.7

## CC(=O)Nc1cocc1C

bond	radicals formed	enthalpy of homolysis (kcal/mol)
C-H	CC(=O)Nc1[c]occ1C + [H]	121.5
C-H	CC(=O)Nc1co[c]c1C + [H]	119.7
C-N	CC([NH])=O + Cc1[c]coc1	115.8
C-C	CC(=O)Nc1[c]coc1 + [CH3]	111.1
C-H	[CH2]C(=O)Nc1cocc1C + [H]	97.7
N-H	CC(=O)[N]c1cocc1C + [H]	92.8
C-H	[CH2]c1cocc1NC(C)=O + [H]	90.4
C-C	[CH3] + Cc1cocc1N[C]=O	89.3
C-N	C[C]=O + Cc1cocc1[NH]	81.6

## CC(=O)Nc1cocc1C(C)=O

bond	radicals formed	enthalpy of homolysis (kcal/mol)
C-H	CC(=O)Nc1[c]occ1C(C)=O + [H]	122.2
C-N	CC([NH])=O + CC(=O)c1[c]coc1	121.5
C-H	CC(=O)Nc1co[c]c1C(C)=O + [H]	119.0
C-C	CC(=O)Nc1[c]coc1 + C[C]=O	111.1
N-H	CC(=O)[N]c1cocc1C(C)=O + [H]	100.4
C-H	[CH2]C(=O)Nc1cocc1C(C)=O + [H]	97.8
C-H	[CH2]C(=O)c1cocc1NC(C)=O + [H]	96.7
C-C	[CH3] + CC(=O)c1cocc1N[C]=O	90.3
C-C	CC(=O)Nc1cocc1[C]=O + [CH3]	87.4
C-N	C[C]=O + CC(=O)c1cocc1[NH]	87.0

## CC(=O)Nc1cocc1C(C)C

bond	radicals formed	enthalpy of homolysis (kcal/mol)
C-H	CC(=O)Nc1[c]occ1C(C)C + [H]	121.4
C-H	CC(=O)Nc1co[c]c1C(C)C + [H]	119.4
C-N	CC([NH])=O + CC(C)c1[c]coc1	115.5
C-C	CC(=O)Nc1[c]coc1 + C[CH]C	108.7
C-H	[CH2]C(C)c1cocc1NC(C)=O + [H]	101.0
C-H	[CH2]C(=O)Nc1cocc1C(C)C + [H]	97.7
N-H	CC(=O)[N]c1cocc1C(C)C + [H]	92.4
C-C	[CH3] + CC(C)c1cocc1N[C]=O	89.2
C-H	C[C](C)c1cocc1NC(C)=O + [H]	88.8
C-N	C[C]=O + CC(C)c1cocc1[NH]	81.7
C-C	C[CH]c1cocc1NC(C)=O + [CH3]	77.3